**Computed electron affinities of radicals (gas phase, 298.15 K, ±0.5 kcal/mol)**

| radical | anion | electron affinity (kcal/mol) |
| --- | --- | --- |
| C1CCC2CC2[N]C1 | C1CCC2CC2[N-]C1 | 19.1 |
| C1CCC2C[N]C2CC1 | C1CCC2C[N-]C2CC1 | 15.7 |
| C1CCC2C[N]CC2C1 | C1CCC2C[N-]CC2C1 | 13.6 |